**Conformers of C#C/C=C/CON(C#C)c1nncs1 (calculated, isolated molecules, atoms numbered as in the SMILES, hydrogens last, machine-learned potential, ±0.4 kJ/mol)**

conformer  shape                                                                       ΔE (kJ/mol)
1          C3-C4-C5-O6 121°; C4-C5-O6-N7 -64°; C5-O6-N7-C8 120°; O6-N7-C10-N11 27°     0.00
2          C3-C4-C5-O6 117°; C4-C5-O6-N7 173°; C5-O6-N7-C8 -122°; O6-N7-C10-N11 -29°   3.41
3          C3-C4-C5-O6 119°; C4-C5-O6-N7 173°; C5-O6-N7-C8 122°; O6-N7-C10-N11 28°     3.52
4          C3-C4-C5-O6 -120°; C4-C5-O6-N7 -176°; C5-O6-N7-C8 96°; O6-N7-C10-N11 -163°  3.71
5          C3-C4-C5-O6 -119°; C4-C5-O6-N7 -173°; C5-O6-N7-C8 -94°; O6-N7-C10-N11 162°  4.36